A relaxed molecule: calculated positions (Å); atoms in the order of the SMILES, hydrogens last

22
C8H14
C 4.054 -0.318 -0.586
C 2.878 -0.570 -0.506
C 1.445 -0.840 -0.404
C 0.667 0.404 0.033
C -0.850 0.221 0.164
C -1.470 -0.165 -1.177
C -1.441 1.556 0.615
C -1.183 -0.843 1.209
H 5.092 -0.107 -0.657
H 1.292 -1.653 0.307
H 1.086 -1.191 -1.372
H 0.865 1.205 -0.684
H 1.067 0.740 0.994
H -2.557 -0.198 -1.096
H -1.210 0.559 -1.950
H -1.137 -1.149 -1.507
H -2.525 1.487 0.705
H -1.210 2.345 -0.102
H -1.038 1.852 1.585
H -2.261 -0.891 1.369
H -0.853 -1.833 0.897
H -0.711 -0.610 2.164

SMILES: C#CCCC(C)(C)C